Reaction energies (computed, isolated molecules, 298.15 K, ±0.03 eV):

reaction: type, heat of reaction (eV), ΔG (eV)
CB(C)CS(C)(=O)=O + ClCl ⇌ CB(CCl)CS(C)(=O)=O + Cl: chlorination of a saturated carbon, -1.125, -1.074
CB(C)CS(C)(=O)=O + ClCl ⇌ CB(C)CS(=O)(=O)CCl + Cl: chlorination of a saturated carbon, -1.019, -1.004
C=CC=C(OC)C(=O)CC(C)=O + NO ⇌ C=CC=C(OC)C(CC(C)=O)=NO + O: oxime formation, -0.432, -0.362
C=CC=C(OC)C(=O)CC(C)=O + C ⇌ C=CC=COC + CC(=O)CC(C)=O: exchange of groups with methane, 0.147, 0.034
C=CC=C(OC)C(=O)CC(C)=O + [H][H] ⇌ C=CC=C(OC)C(O)CC(C)=O: hydrogenation of the C=O bond, -0.667, -0.316
C=CC=C(OC)C(=O)CC(C)=O + O ⇌ C=CC=C(OC)C(O)(O)CC(C)=O: hydration of the carbonyl group, -0.246, 0.260
C[Si](C)(C)CC=CCCl + C=CC=C ⇌ C[Si](C)(C)CC1CC=CCC1CCl: Diels-Alder reaction with 1,3-butadiene, -1.626, -0.944
C[Si](C)(C)CC=CCCl + O ⇌ C[Si](C)(C)CCC(O)CCl: addition of water to the C=C bond, -0.423, 0.071
C[Si](C)(C)CC=CCCl + BrBr ⇌ C[Si](C)(C)CC(Br)C(Br)CCl: addition of bromine to the C=C bond, -1.156, -0.620
C[Si](C)(C)CC=CCCl + [H][H] ⇌ C[Si](C)(C)CCCCCl: hydrogenation of the C=C bond, -1.154, -0.767
C=CC=C(C#N)C(=O)C(C)C + [H][H] ⇌ C=CCC(C#N)C(=O)C(C)C: hydrogenation of the C=C bond, -0.862, -0.492
C=CC=C(C#N)C(=O)C(C)C + Cl ⇌ CC(C)C(=O)C(C#N)=CCCCl: addition of hydrogen chloride to the C=C bond, -0.418, 0.042
C=CC=C(C#N)C(=O)C(C)C + C=CC=C ⇌ CC(C)C(=O)C(C#N)=CC1CC=CCC1: Diels-Alder reaction with 1,3-butadiene, -1.559, -0.929
C=CC=C(C#N)C(=O)C(C)C + C=C ⇌ CC(C)C(=O)C1(C#N)C=CCCC1: Diels-Alder reaction with ethylene, -1.483, -0.877
CC(C)CN(C)C(=O)CCl + C ⇌ CC(C)CN(C)C=O + CCCl: exchange of groups with methane, 0.114, 0.005
CC(C)CN(C)C(=O)CCl + O ⇌ CC(C)CN(C)C(=O)CO + Cl: exchange of chlorine for hydroxyl, 0.028, 0.050
CC(C)CN(C)C(=O)CCl + C ⇌ CC(=O)N(C)CC(C)C + CCl: exchange of groups with methane, 0.042, -0.036
CC(C)CN(C)C(=O)CCl + O ⇌ CNCC(C)C + O=C(O)CCl: hydrolysis of the C(=O)-N bond, 0.377, 0.276
NC(=O)c1ccc(CO)o1 + ClCl ⇌ NC(=O)c1oc(CO)cc1Cl + Cl: chlorination of the aromatic ring, -1.049, -1.030
NC(=O)c1ccc(CO)o1 + ClCl ⇌ NC(=O)c1cc(Cl)c(CO)o1 + Cl: chlorination of the aromatic ring, -1.132, -1.113
NC(=O)c1ccc(CO)o1 + O ⇌ N + O=C(O)c1ccc(CO)o1: hydrolysis of the C(=O)-N bond, 0.133, 0.151
NC(=O)c1ccc(CO)o1 + C ⇌ CO + Cc1ccc(C(N)=O)o1: exchange of groups with methane, 0.136, 0.039